Calculated reaction energies (gas phase, 298.15 K, machine-learned potential, ±3 kJ/mol)

reaction                                                                             type                                                            ΔH (kJ/mol)
OC(Cl)c1c[nH]c(S)n1 + Cl → OCc1c[nH]c(S)n1 + ClCl                                    reverse of the chlorination of a saturated carbon               140
O=[N+]([O-])c1[nH]c(S)nc1CO + O → OCc1c[nH]c(S)n1 + O[N+](=O)[O-]                    reverse of the nitration of the aromatic ring with nitric acid  121
O=Cc1nc(-c2ccccc2)c[nH]1 + [H][H] → OCc1nc(-c2ccccc2)c[nH]1                          reverse of the loss of hydrogen from the alcohol                -59
O=[N+]([O-])c1ccc(-c2c[nH]c(CO)n2)cc1 + O → OCc1nc(-c2ccccc2)c[nH]1 + O[N+](=O)[O-]  reverse of the nitration of the aromatic ring with nitric acid  134
OC(Cl)c1nc(C(F)(F)F)c[nH]1 + Cl → OCc1nc(C(F)(F)F)c[nH]1 + ClCl                      reverse of the chlorination of a saturated carbon               133
O=Cc1nc(C(F)(F)F)c[nH]1 + [H][H] → OCc1nc(C(F)(F)F)c[nH]1                            reverse of the loss of hydrogen from the alcohol                -66
OCc1nc(C2CC2Cl)c[nH]1 + Cl → OCc1nc(C2CC2)c[nH]1 + ClCl                              reverse of the chlorination of a saturated carbon               121
O=Cc1nc(C2CC2)c[nH]1 + [H][H] → OCc1nc(C2CC2)c[nH]1                                  reverse of the loss of hydrogen from the alcohol                -57
Cc1c[nH]c(CO)n1 + Cc1ccccc1 → OCc1nc(Cc2ccccc2)c[nH]1 + C                            reverse of the exchange of groups with methane                  -13
O=[N+]([O-])c1ccccc1Cc1c[nH]c(CO)n1 + O → OCc1nc(Cc2ccccc2)c[nH]1 + O[N+](=O)[O-]    reverse of the nitration of the aromatic ring with nitric acid  122
O=Cc1nc(F)c[nH]1 + [H][H] → OCc1nc(F)c[nH]1                                          reverse of the loss of hydrogen from the alcohol                -61
CO + Cc1nc(F)c[nH]1 → OCc1nc(F)c[nH]1 + C                                            reverse of the exchange of groups with methane                  -21
OCc1nc(S)c(Cl)[nH]1 + Cl → OCc1nc(S)c[nH]1 + ClCl                                    reverse of the chlorination of the aromatic ring                107
OC(Cl)c1ncc[nH]1 + Cl → OCc1ncc[nH]1 + ClCl                                          reverse of the chlorination of a saturated carbon               140
O=[N+]([O-])c1c[nH]c(CO)n1 + O → OCc1ncc[nH]1 + O[N+](=O)[O-]                        reverse of the nitration of the aromatic ring with nitric acid  121
Cc1nc(O)c[nH]1 + FC(F)F → Oc1c[nH]c(C(F)(F)F)n1 + C                                  reverse of the exchange of groups with methane                  -2
Oc1nc(C(F)(F)F)[nH]c1Cl + Cl → Oc1c[nH]c(C(F)(F)F)n1 + ClCl                          reverse of the chlorination of the aromatic ring                101
O=[N+]([O-])c1[nH]c(Cl)nc1O + O → Oc1c[nH]c(Cl)n1 + O[N+](=O)[O-]                    reverse of the nitration of the aromatic ring with nitric acid  127
Oc1nc(Cl)[nH]c1Cl + Cl → Oc1c[nH]c(Cl)n1 + ClCl                                      reverse of the chlorination of the aromatic ring                102
O=[N+]([O-])c1[nH]c(F)nc1O + O → Oc1c[nH]c(F)n1 + O[N+](=O)[O-]                      reverse of the nitration of the aromatic ring with nitric acid  130
Oc1nc(F)[nH]c1Cl + Cl → Oc1c[nH]c(F)n1 + ClCl                                        reverse of the chlorination of the aromatic ring                101
Oc1nc(O)c(Cl)[nH]1 + Cl → Oc1c[nH]c(O)n1 + ClCl                                      reverse of the chlorination of the aromatic ring                103
O=[N+]([O-])c1[nH]c(O)nc1O + O → Oc1c[nH]c(O)n1 + O[N+](=O)[O-]                      reverse of the nitration of the aromatic ring with nitric acid  141